Effects of one substituent (computed, gas phase, 298.15 K, machine-learned potential, ±2 kJ/mol)

Bond dissociation enthalpy:

substituent                molecule                       product                                 bond dissociation enthalpy (kJ/mol)
chloro                     C=CC1CCC=C1Cl                  C=CC1C[CH]C=C1Cl + [H]                  353
4-(trifluoromethyl)phenyl  C=CC1CCC=C1c1ccc(C(F)(F)F)cc1  C=CC1C[CH]C=C1c1ccc(C(F)(F)F)cc1 + [H]  335
trimethylsilyl             C=CC1CCC=C1[Si](C)(C)C         C=CC1C[CH]C=C1[Si](C)(C)C + [H]         358
acetoxy                    C=CC1CCC=C1OC(C)=O             C=CC1C[CH]C=C1OC(C)=O + [H]             357
fluoromethyl               C=CC1CCC=C1CF                  C=CC1C[CH]C=C1CF + [H]                  353
H                          C=CC1C=CCC1                    C=CC1C=C[CH]C1 + [H]                    355
2-thienyl                  C=CC1CCC=C1c1cccs1             C=CC1C[CH]C=C1c1cccs1 + [H]             329

substituent     molecule                     product                              bond dissociation enthalpy (kJ/mol)
ethynyl         C#Cc1cccc(CCC=C)c1           C#Cc1c[c]cc(CCC=C)c1 + [H]           472
carboxy         C=CCCc1cccc(C(=O)O)c1        C=CCCc1c[c]cc(C(=O)O)c1 + [H]        472
carbamoyl       C=CCCc1cccc(C(N)=O)c1        C=CCCc1c[c]cc(C(N)=O)c1 + [H]        472
formyl          C=CCCc1cccc(C=O)c1           C=CCCc1c[c]cc(C=O)c1 + [H]           472
vinyl           C=CCCc1cccc(C=C)c1           C=CCCc1c[c]cc(C=C)c1 + [H]           471
hydroxymethyl   C=CCCc1cccc(CO)c1            C=CCCc1c[c]cc(CO)c1 + [H]            471
benzyl          C=CCCc1cccc(Cc2ccccc2)c1     C=CCCc1c[c]cc(Cc2ccccc2)c1 + [H]     470
ethyl           C=CCCc1cccc(CC)c1            C=CCCc1c[c]cc(CC)c1 + [H]            470
cyano           C=CCCc1cccc(C#N)c1           C=CCCc1c[c]cc(C#N)c1 + [H]           474
aminomethyl     C=CCCc1cccc(CN)c1            C=CCCc1c[c]cc(CN)c1 + [H]            470
H               C=CCCc1ccccc1                C=CCCc1c[c]ccc1 + [H]                471
nitro           C=CCCc1cccc([N+](=O)[O-])c1  C=CCCc1c[c]cc([N+](=O)[O-])c1 + [H]  474
isopropyl       C=CCCc1cccc(C(C)C)c1         C=CCCc1c[c]cc(C(C)C)c1 + [H]         470
chloro          C=CCCc1cccc(Cl)c1            C=CCCc1c[c]cc(Cl)c1 + [H]            472
phenyl          C=CCCc1cccc(-c2ccccc2)c1     C=CCCc1c[c]cc(-c2ccccc2)c1 + [H]     470
methylsulfonyl  C=CCCc1cccc(S(C)(=O)=O)c1    C=CCCc1c[c]cc(S(C)(=O)=O)c1 + [H]    473
methoxy         C=CCCc1cccc(OC)c1            C=CCCc1c[c]cc(OC)c1 + [H]            470
acetamido       C=CCCc1cccc(NC(C)=O)c1       C=CCCc1c[c]cc(NC(C)=O)c1 + [H]       471
hydroxy         C=CCCc1cccc(O)c1             C=CCCc1c[c]cc(O)c1 + [H]             471
methyl          C=CCCc1cccc(C)c1             C=CCCc1c[c]cc(C)c1 + [H]             470

Deprotonation enthalpy:

substituent      molecule                       product                            deprotonation enthalpy (kJ/mol)
bromo            CN(CC(=O)O)C(=O)CBr            CN(CC(=O)O)C(=O)[CH-]Br            1440
hydroxymethyl    CN(CC(=O)O)C(=O)CCO            CN(CC(=O)O)C(=O)[CH-]CO            1450
nitro            CN(CC(=O)O)C(=O)C[N+](=O)[O-]  CN(CC(=O)O)C(=O)[CH-][N+](=O)[O-]  1354
methoxycarbonyl  COC(=O)CC(=O)N(C)CC(=O)O       COC(=O)[CH-]C(=O)N(C)CC(=O)O       1406
carbamoyl        CN(CC(=O)O)C(=O)CC(N)=O        CN(CC(=O)O)C(=O)[CH-]C(N)=O        1417
acetamido        CC(=O)NCC(=O)N(C)CC(=O)O       CC(=O)N[CH-]C(=O)N(C)CC(=O)O       1437
acetoxy          CC(=O)OCC(=O)N(C)CC(=O)O       CC(=O)O[CH-]C(=O)N(C)CC(=O)O       1453
trifluoromethyl  CN(CC(=O)O)C(=O)CC(F)(F)F      CN(CC(=O)O)C(=O)[CH-]C(F)(F)F      1410
chloro           CN(CC(=O)O)C(=O)CCl            CN(CC(=O)O)C(=O)[CH-]Cl            1441
mercapto         CN(CC(=O)O)C(=O)CS             CN(CC(=O)O)C(=O)[CH-]S             1437
methylsulfonyl   CN(CC(=O)O)C(=O)CS(C)(=O)=O    CN(CC(=O)O)C(=O)[CH-]S(C)(=O)=O    1389
vinyl            C=CCC(=O)N(C)CC(=O)O           C=C[CH-]C(=O)N(C)CC(=O)O           1427
tert-butyl       CN(CC(=O)O)C(=O)CC(C)(C)C      CN(CC(=O)O)C(=O)[CH-]C(C)(C)C      1508
ethynyl          C#CCC(=O)N(C)CC(=O)O           C#C[CH-]C(=O)N(C)CC(=O)O           1413
methylthio       CSCC(=O)N(C)CC(=O)O            CS[CH-]C(=O)N(C)CC(=O)O            1448
cyano            CN(CC(=O)O)C(=O)CC#N           CN(CC(=O)O)C(=O)[CH-]C#N           1375
aminomethyl      CN(CC(=O)O)C(=O)CCN            CN(CC(=O)O)C(=O)[CH-]CN            1503
carboxy          CN(CC(=O)O)C(=O)CC(=O)O        CN(CC(=O)O)C(=O)[CH-]C(=O)O        1361
phenyl           CN(CC(=O)O)C(=O)Cc1ccccc1      CN(CC(=O)O)C(=O)[CH-]c1ccccc1      1420
formyl           CN(CC(=O)O)C(=O)CC=O           CN(CC(=O)O)C(=O)[CH-]C=O           1360